**Computed reaction enthalpies from bond strengths (gas phase, 298.15 K, bond dissociation enthalpies in kJ/mol, ±1.9 kJ/mol)**

Fn1ccnn1 + ClCl (chlorine) -> Fn1nncc1Cl + Cl (hydrogen chloride)
Broken: C-H in Fn1ccnn1 514.7, Cl-Cl in ClCl (chlorine) 242.0
Formed: C-Cl in Fn1nncc1Cl 418.0, H-Cl in Cl (hydrogen chloride) 431.1
ΔH = 756.7 - 849.1 = -92.4 kJ/mol